Geometry, calculated (gas phase, Å, at the energy minimum)

C[C@H](Cl)[C@@H](C)N1CC[C@H]2[C@H](N)[C@@H](NN)CCC[C@@H]21, C13H27ClN4:

Rotational constants (GHz): 0.764, 0.185, 0.168

45
C[C@H](Cl)[C@@H](C)N1CC[C@H]2[C@H](N)[C@@H](NN)CCC[C@@H]21
C -2.304 -1.338 3.365
C -2.277 -2.069 2.040
Cl -3.105 -3.659 2.257
C -0.861 -2.321 1.510
C -0.849 -3.086 0.189
N -0.099 -1.065 1.490
C 1.323 -1.270 1.741
C 1.915 0.115 1.539
C 0.998 0.776 0.483
C 1.743 1.113 -0.809
N 2.963 1.855 -0.487
C 0.909 1.866 -1.860
N 1.746 1.931 -3.062
N 1.214 2.852 -4.017
C -0.499 1.344 -2.152
C -1.473 1.527 -0.987
C -1.502 0.364 0.005
C -0.135 -0.249 0.272
H -3.328 -1.224 3.714
H -1.742 -1.897 4.113
H -1.844 -0.360 3.249
H -2.880 -1.550 1.299
H -0.374 -2.943 2.266
H -1.249 -4.086 0.325
H 0.170 -3.177 -0.189
H -1.451 -2.585 -0.570
H 1.476 -1.663 2.745
H 1.763 -1.984 1.026
H 2.950 0.091 1.207
H 1.875 0.673 2.473
H 0.578 1.700 0.893
H 2.060 0.161 -1.256
H 3.344 2.218 -1.353
H 2.720 2.662 0.077
H 0.809 2.900 -1.517
H 1.809 0.999 -3.462
H 0.581 2.396 -4.664
H 1.991 3.213 -4.552
H -0.869 1.916 -3.004
H -0.458 0.296 -2.469
H -1.213 2.452 -0.467
H -2.483 1.676 -1.372
H -2.169 -0.409 -0.383
H -1.923 0.702 0.954
H 0.150 -0.864 -0.597

C[C@H](Cl)[C@@H](C)N1CC[C@@H]2[C@H](N)[C@H](NN)CCC[C@@H]21, C13H27ClN4:

Rotational constants (GHz): 0.735, 0.188, 0.180

45
C[C@H](Cl)[C@@H](C)N1CC[C@@H]2[C@H](N)[C@H](NN)CCC[C@@H]21
C -2.326 2.140 3.189
C -2.419 1.604 1.775
Cl -4.023 2.079 1.096
C -2.171 0.083 1.700
C -3.390 -0.750 2.065
N -1.580 -0.382 0.455
C -2.280 -0.084 -0.789
C -1.259 -0.520 -1.819
C 0.031 0.072 -1.247
C 1.304 -0.452 -1.913
N 1.347 -1.911 -2.003
C 2.598 0.055 -1.266
N 3.679 -0.065 -2.251
N 3.680 0.926 -3.273
C 3.044 -0.716 -0.027
C 2.153 -0.590 1.202
C 0.717 -1.067 1.013
C -0.155 -0.051 0.288
H -3.049 1.648 3.839
H -1.325 1.954 3.581
H -2.517 3.210 3.212
H -1.698 2.114 1.137
H -1.413 -0.100 2.467
H -3.090 -1.789 2.178
H -3.837 -0.406 2.998
H -4.153 -0.689 1.293
H -2.505 0.983 -0.917
H -3.220 -0.632 -0.842
H -1.211 -1.610 -1.830
H -1.475 -0.159 -2.824
H 0.010 1.143 -1.475
H 1.288 0.001 -2.915
H 2.241 -2.167 -2.408
H 0.640 -2.238 -2.647
H 2.444 1.114 -0.996
H 4.567 0.022 -1.776
H 3.107 0.598 -4.036
H 3.266 1.791 -2.932
H 4.043 -0.356 0.238
H 3.146 -1.768 -0.291
H 2.618 -1.166 2.004
H 2.143 0.452 1.542
H 0.273 -1.237 1.997
H 0.693 -2.016 0.479
H 0.066 0.934 0.732

C[C@H](Cl)[C@@H](C)N1CC[C@@H]2[C@H](N)[C@@H](NN)CCC[C@H]21, C13H27ClN4:

Rotational constants (GHz): 0.856, 0.180, 0.174

45
C[C@H](Cl)[C@@H](C)N1CC[C@@H]2[C@H](N)[C@@H](NN)CCC[C@H]21
C 3.596 -1.703 -1.521
C 2.930 -0.781 -2.518
Cl 4.213 0.135 -3.394
C 1.955 0.215 -1.882
C 1.303 1.126 -2.923
N 1.010 -0.532 -1.053
C -0.012 -1.287 -1.763
C -0.883 -1.807 -0.625
C -0.782 -0.715 0.467
C -2.128 -0.064 0.786
N -2.610 0.731 -0.348
C -2.100 0.835 2.026
N -2.073 0.006 3.231
N -3.322 -0.586 3.575
C -0.951 1.845 2.084
C 0.443 1.234 2.288
C 1.177 0.868 0.995
C 0.270 0.270 -0.072
H 4.321 -2.341 -2.020
H 4.111 -1.120 -0.758
H 2.843 -2.317 -1.031
H 2.425 -1.351 -3.297
H 2.547 0.828 -1.199
H 0.873 0.546 -3.740
H 2.036 1.806 -3.347
H 0.508 1.719 -2.471
H -0.606 -0.651 -2.438
H 0.430 -2.085 -2.360
H -1.911 -1.988 -0.941
H -0.483 -2.748 -0.252
H -0.423 -1.166 1.392
H -2.817 -0.888 1.018
H -2.608 0.177 -1.195
H -3.570 1.008 -0.189
H -3.037 1.421 2.003
H -1.808 0.580 4.020
H -4.094 -0.008 3.251
H -3.390 -1.475 3.101
H -1.168 2.519 2.917
H -0.980 2.455 1.181
H 0.349 0.351 2.920
H 1.061 1.942 2.842
H 1.970 0.150 1.217
H 1.657 1.764 0.595
H -0.270 1.084 -0.573

COC/C=C(/C)S(C)(=O)=O, C6H12O3S:

Rotational constants (GHz): 1.770, 0.920, 0.736

22
COC/C=C(/C)S(C)(=O)=O
C 1.913 -1.627 1.631
O 0.855 -0.708 1.454
C 1.348 0.550 1.029
C 0.195 1.389 0.557
C -0.604 1.152 -0.489
C -1.764 2.024 -0.863
S -0.369 -0.249 -1.563
C -1.322 -1.517 -0.791
O 1.007 -0.655 -1.556
O -0.999 0.083 -2.809
H 2.433 -1.796 0.685
H 2.627 -1.267 2.377
H 1.475 -2.558 1.979
H 2.069 0.411 0.222
H 1.848 1.050 1.864
H -0.031 2.276 1.140
H -1.838 2.858 -0.168
H -1.646 2.402 -1.876
H -2.700 1.466 -0.839
H -0.898 -1.709 0.189
H -1.240 -2.384 -1.443
H -2.357 -1.190 -0.730